## Tautomeric equilibria (calculated, isolated molecules, 298.15 K, machine-learned potential, ±2 kJ/mol)

| tautomer A | tautomer B | ΔH (A to B) (kJ/mol) | ΔG (A to B) (kJ/mol) |
| --- | --- | --- | --- |
| CS(=O)C(=O)CC(=O)CC(=O)O | CS(=O)C(=O)C=C(O)CC(=O)O | 1.5 | 3.1 |
| CS(=O)C(=O)CC(=O)CC(=O)O | CS(=O)C(O)=CC(=O)CC(=O)O | 11.3 | 13.1 |
| CS(=O)C(=O)CC(=O)CC(=O)O | CS(=O)C(O)=CC(O)=CC(=O)O | 6.3 | 13.7 |
| CS(=O)C(=O)CC(=O)CC(=O)O | CS(=O)C(=O)C=C(O)C=C(O)O | 40.8 | 46.2 |
| CS(=O)C(=O)CC(=O)O | CS(=O)C(=O)C=C(O)O | 26.4 | 27.0 |
| CS(=O)C(=O)CC(=O)O | CS(=O)C(O)=CC(=O)O | 4.4 | 6.2 |
| CS(=O)C(=O)CC(=O)S(C)(=O)=O | CS(=O)C(O)=CC(=O)S(C)(=O)=O | 8.1 | 8.3 |
| CS(=O)C(=O)CC(=O)S(C)(=O)=O | CS(=O)C(=O)C=C(O)S(C)(=O)=O | 8.2 | 8.3 |